## Conformers (calculated, gas phase, atoms numbered as in the SMILES, hydrogens last, machine-learned potential, ±0.4 kJ/mol)

### Nc1ccc(/C=C(\O)Cc2ccc(N)cc2)cc1

conformer	shape	relative energy (kJ/mol)
1	H19-N1-C2-C3 28°; C4-C5-C6-C7 -136°; C6-C7-O8-H24 5°; C6-C7-C9-C10 -1°; C7-C9-C10-C11 -90°	0.0
2	H19-N1-C2-C3 28°; C4-C5-C6-C7 -44°; C6-C7-O8-H24 -6°; C6-C7-C9-C10 0°; C7-C9-C10-C11 -90°	0.0
3	H19-N1-C2-C3 28°; C4-C5-C6-C7 174°; C6-C7-O8-H24 -162°; C6-C7-C9-C10 128°; C7-C9-C10-C11 -61°	0.7
4	H19-N1-C2-C3 155°; C4-C5-C6-C7 -3°; C6-C7-O8-H24 -164°; C6-C7-C9-C10 130°; C7-C9-C10-C11 -63°	0.8

### CC[C@H]1CCCN1

conformer	shape	relative energy (kJ/mol)
1	C1-C2-C3-C4 65°	0.0
2	C1-C2-C3-C4 -62°	4.2
3	C1-C2-C3-C4 -176°	5.9
4	C1-C2-C3-C4 -62°	8.5
5	C1-C2-C3-C4 -54°	13.7

### COC(=O)c1cccc(C(=O)OCC(C)=O)c1

conformer	shape	relative energy (kJ/mol)
1	C1-O2-C3-O4 -1°; O2-C3-C5-C6 180°; C8-C9-C10-O11 4°; C9-C10-O12-C13 -176°; C10-O12-C13-C14 72°	0.0
2	C1-O2-C3-O4 0°; O2-C3-C5-C6 180°; C8-C9-C10-O11 -175°; C9-C10-O12-C13 -175°; C10-O12-C13-C14 73°	0.4
3	C1-O2-C3-O4 0°; O2-C3-C5-C6 1°; C8-C9-C10-O11 2°; C9-C10-O12-C13 175°; C10-O12-C13-C14 -71°	0.6
4	C1-O2-C3-O4 0°; O2-C3-C5-C6 -180°; C8-C9-C10-O11 -178°; C9-C10-O12-C13 -178°; C10-O12-C13-C14 -79°	1.1
5	C1-O2-C3-O4 1°; O2-C3-C5-C6 180°; C8-C9-C10-O11 180°; C9-C10-O12-C13 -179°; C10-O12-C13-C14 -83°	1.1

### C#CCN(CC#N)C(=O)O

conformer	shape	relative energy (kJ/mol)
1	C2-C3-N4-C5 -67°; C3-N4-C5-C6 -66°; C3-N4-C8-O9 -171°; N4-C8-O10-H16 179°	0.0
2	C2-C3-N4-C5 -58°; C3-N4-C5-C6 92°; C3-N4-C8-O9 8°; N4-C8-O10-H16 180°	5.7
3	C2-C3-N4-C5 74°; C3-N4-C5-C6 -81°; C3-N4-C8-O9 170°; N4-C8-O10-H16 -179°	6.5
4	C2-C3-N4-C5 144°; C3-N4-C5-C6 58°; C3-N4-C8-O9 -154°; N4-C8-O10-H16 14°	28.5

### O=C(COC(F)(F)F)[C@H](O)[N+](=O)[O-]

conformer	shape	relative energy (kJ/mol)
1	O1-C2-C3-O4 -149°; C2-C3-O4-C5 81°; C3-O4-C5-F6 -56°; O1-C2-C9-O10 22°; C2-C9-O10-H17 -30°; hydrogen bond O10-H···O1 2.15 Å	0.0
2	O1-C2-C3-O4 -147°; C2-C3-O4-C5 -170°; C3-O4-C5-F6 60°; O1-C2-C9-O10 20°; C2-C9-O10-H17 -30°; hydrogen bond O10-H···O1 2.14 Å	0.5
3	O1-C2-C3-O4 -6°; C2-C3-O4-C5 -94°; C3-O4-C5-F6 53°; O1-C2-C9-O10 11°; C2-C9-O10-H17 -22°; hydrogen bond O10-H···O1 2.07 Å	2.7
4	O1-C2-C3-O4 -3°; C2-C3-O4-C5 172°; C3-O4-C5-F6 178°; O1-C2-C9-O10 13°; C2-C9-O10-H17 -24°; hydrogen bond O10-H···O1 2.08 Å	3.6
5	O1-C2-C3-O4 -152°; C2-C3-O4-C5 -164°; C3-O4-C5-F6 -59°; O1-C2-C9-O10 -123°; C2-C9-O10-H17 -139°; hydrogen bond O10-H···O13 1.98 Å	8.6

### N#CNC(=O)Nc1ccco1

conformer	shape	relative energy (kJ/mol)
1	C2-N3-C4-O5 179°; N3-C4-N6-C7 179°; C4-N6-C7-C8 2°	0.0
2	C2-N3-C4-O5 -180°; N3-C4-N6-C7 -176°; C4-N6-C7-C8 -95°	7.0
3	C2-N3-C4-O5 -1°; N3-C4-N6-C7 12°; C4-N6-C7-C8 -87°	10.0
4	C2-N3-C4-O5 0°; N3-C4-N6-C7 -1°; C4-N6-C7-C8 -179°	15.1
5	C2-N3-C4-O5 0°; N3-C4-N6-C7 -180°; C4-N6-C7-C8 -1°	17.7